Effects of one substituent (computed, isolated molecules, 298.15 K, ±0.6 kcal/mol)

Bond dissociation enthalpy:

{"substituent": "acetyl", "molecule": "CC(=O)CCC=O", "product": "CC(=O)[CH]CC=O + [H]", "bond_dissociation_enthalpy_kcal_per_mol": 93.6}
{"substituent": "chloro", "molecule": "O=CCCCl", "product": "O=CC[CH]Cl + [H]", "bond_dissociation_enthalpy_kcal_per_mol": 98.1}
{"substituent": "cyanomethyl", "molecule": "N#CCCCC=O", "product": "N#CC[CH]CC=O + [H]", "bond_dissociation_enthalpy_kcal_per_mol": 100.8}
{"substituent": "carboxy", "molecule": "O=CCCC(=O)O", "product": "O=CC[CH]C(=O)O + [H]", "bond_dissociation_enthalpy_kcal_per_mol": 95.5}
{"substituent": "4-(trifluoromethyl)phenyl", "molecule": "O=CCCc1ccc(C(F)(F)F)cc1", "product": "O=CC[CH]c1ccc(C(F)(F)F)cc1 + [H]", "bond_dissociation_enthalpy_kcal_per_mol": 88.3}
{"substituent": "methoxymethyl", "molecule": "COCCCC=O", "product": "COC[CH]CC=O + [H]", "bond_dissociation_enthalpy_kcal_per_mol": 100.3}
{"substituent": "ethynyl", "molecule": "C#CCCC=O", "product": "C#C[CH]CC=O + [H]", "bond_dissociation_enthalpy_kcal_per_mol": 89.5}
{"substituent": "phenyl", "molecule": "O=CCCc1ccccc1", "product": "O=CC[CH]c1ccccc1 + [H]", "bond_dissociation_enthalpy_kcal_per_mol": 88.4}
{"substituent": "methoxy", "molecule": "COCCC=O", "product": "CO[CH]CC=O + [H]", "bond_dissociation_enthalpy_kcal_per_mol": 94.8}
{"substituent": "4-pyridyl", "molecule": "O=CCCc1ccncc1", "product": "O=CC[CH]c1ccncc1 + [H]", "bond_dissociation_enthalpy_kcal_per_mol": 88.8}
{"substituent": "4-cyanophenyl", "molecule": "N#Cc1ccc(CCC=O)cc1", "product": "N#Cc1ccc([CH]CC=O)cc1 + [H]", "bond_dissociation_enthalpy_kcal_per_mol": 88.2}
{"substituent": "trifluoromethyl", "molecule": "O=CCCC(F)(F)F", "product": "O=CC[CH]C(F)(F)F + [H]", "bond_dissociation_enthalpy_kcal_per_mol": 102.6}

Hydrogenation of the C=O bond with [H][H]:

{"substituent": "methoxy", "molecule": "COc1cccc(C(=O)CC(=O)O)c1", "product": "COc1cccc(C(O)CC(=O)O)c1", "reaction_enthalpy_kcal_per_mol": -15.7}
{"substituent": "aminomethyl", "molecule": "NCc1cccc(C(=O)CC(=O)O)c1", "product": "NCc1cccc(C(O)CC(=O)O)c1", "reaction_enthalpy_kcal_per_mol": -15.3}
{"substituent": "methylthio", "molecule": "CSc1cccc(C(=O)CC(=O)O)c1", "product": "CSc1cccc(C(O)CC(=O)O)c1", "reaction_enthalpy_kcal_per_mol": -15.7}
{"substituent": "isopropyl", "molecule": "CC(C)c1cccc(C(=O)CC(=O)O)c1", "product": "CC(C)c1cccc(C(O)CC(=O)O)c1", "reaction_enthalpy_kcal_per_mol": -15.7}
{"substituent": "mercapto", "molecule": "O=C(O)CC(=O)c1cccc(S)c1", "product": "O=C(O)CC(O)c1cccc(S)c1", "reaction_enthalpy_kcal_per_mol": -16.7}
{"substituent": "acetamido", "molecule": "CC(=O)Nc1cccc(C(=O)CC(=O)O)c1", "product": "CC(=O)Nc1cccc(C(O)CC(=O)O)c1", "reaction_enthalpy_kcal_per_mol": -16.3}
{"substituent": "dimethylamino", "molecule": "CN(C)c1cccc(C(=O)CC(=O)O)c1", "product": "CN(C)c1cccc(C(O)CC(=O)O)c1", "reaction_enthalpy_kcal_per_mol": -14.6}
{"substituent": "cyano", "molecule": "N#Cc1cccc(C(=O)CC(=O)O)c1", "product": "N#Cc1cccc(C(O)CC(=O)O)c1", "reaction_enthalpy_kcal_per_mol": -18.3}
{"substituent": "cyclopropyl", "molecule": "O=C(O)CC(=O)c1cccc(C2CC2)c1", "product": "O=C(O)CC(O)c1cccc(C2CC2)c1", "reaction_enthalpy_kcal_per_mol": -16.5}
{"substituent": "methoxycarbonyl", "molecule": "COC(=O)c1cccc(C(=O)CC(=O)O)c1", "product": "COC(=O)c1cccc(C(O)CC(=O)O)c1", "reaction_enthalpy_kcal_per_mol": -15.6}
{"substituent": "carboxy", "molecule": "O=C(O)CC(=O)c1cccc(C(=O)O)c1", "product": "O=C(O)CC(O)c1cccc(C(=O)O)c1", "reaction_enthalpy_kcal_per_mol": -16.9}
{"substituent": "nitro", "molecule": "O=C(O)CC(=O)c1cccc([N+](=O)[O-])c1", "product": "O=C(O)CC(O)c1cccc([N+](=O)[O-])c1", "reaction_enthalpy_kcal_per_mol": -18.1}